**Conformers of C1CC[C@]2(C[C@H]3CCOC3)CCCC[C@@H]2SC1, computed (gas phase, atoms numbered as in the SMILES, hydrogens last, from a machine-learned potential, ±0.1 kcal/mol)**

conformer	shape	ΔE (kcal/mol)
1	C3-C4-C5-C6 -47°; C4-C5-C6-C7 173°; C3 on C4 axial; C5 on C4 equatorial; S16 on C15 equatorial	0.00
2	C3-C4-C5-C6 166°; C4-C5-C6-C7 71°; C3 on C4 axial; C5 on C4 equatorial; S16 on C15 equatorial	1.03
3	C3-C4-C5-C6 72°; C4-C5-C6-C7 89°	3.08
4	C3-C4-C5-C6 39°; C4-C5-C6-C7 166°; C3 on C4 axial; C5 on C4 equatorial; S16 on C15 equatorial	4.10